Geometry and vibrations of CC(C)[C@@]1([C@H](N)C(=O)Nc2ccccc2)CC[C@H](C(N)=O)C1, C17H25N3O2 (computed, isolated molecules, Å, at the energy minimum)

47
CC(C)[C@@]1([C@H](N)C(=O)Nc2ccccc2)CC[C@H](C(N)=O)C1
H -0.393 1.428 0.716
C -0.526 -2.840 0.947
H 1.199 -0.009 0.510
H -0.209 4.670 -3.628
H 0.235 -3.612 0.835
N 0.695 -0.058 4.355
H 0.527 3.422 1.087
H 0.080 -4.253 -1.247
C 0.157 -2.076 -1.446
C -0.421 -2.257 2.355
C -0.466 3.154 -2.146
C 0.774 -1.266 2.261
H 1.038 -3.662 -2.601
H 1.269 5.631 0.272
H -0.779 -2.091 -2.008
H -0.955 2.461 -2.810
H 1.148 -1.319 -3.205
H 1.905 -1.609 0.466
H 1.682 -3.558 -0.969
H -0.257 -3.023 3.112
C 1.013 -1.051 0.755
H 2.109 -1.170 -1.740
N -0.631 1.566 -0.262
C 0.768 -3.471 -1.562
O -1.676 0.537 -2.019
C -0.193 -1.663 0.011
H -1.336 -1.729 2.627
H -1.571 -0.356 1.041
H -1.499 -3.274 0.735
H -2.730 -1.338 -1.386
H -3.444 -0.976 0.010
H 0.903 6.267 -2.100
N -2.633 -1.438 -0.380
C 0.472 0.003 3.023
H 1.656 -1.722 2.715
C 0.581 5.301 -1.738
C 0.372 3.705 0.053
H 0.782 -0.051 -2.052
H 0.423 0.723 4.925
C -1.260 0.529 -0.870
C -0.043 4.403 -2.594
C 1.098 -1.087 -2.141
C -0.256 2.803 -0.812
O 0.024 1.020 2.505
C -1.433 -0.709 0.018
C 0.786 4.944 -0.409
H 1.013 -0.900 4.793

Frequencies (harmonic, cm-1): 25, 34, 37, 63, 83, 100, 116, 126, 148, 163, 170, 198, 213, 226, 248, 258, 262, 275, 288, 308, 333, 336, 346, 376, 386, 411, 415, 436, 461, 520, 538, 566, 588, 604, 624, 624, 650, 688, 706, 739, 768, 779, 788, 807, 827, 843, 860, 860, 900, 916, 925, 928, 931, 952, 974, 988, 991, 999, 1003, 1013, 1016, 1048, 1052, 1060, 1086, 1103, 1108, 1116, 1132, 1147, 1172, 1176, 1193, 1199, 1202, 1212, 1232, 1274, 1277, 1288, 1290, 1294, 1324, 1328, 1339, 1346, 1352, 1358, 1377, 1395, 1406, 1428, 1428, 1439, 1479, 1486, 1491, 1497, 1506, 1514, 1516, 1523, 1536, 1605, 1632, 1653, 1661, 1674, 1728, 1742, 3024, 3038, 3047, 3051, 3052, 3064, 3066, 3083, 3094, 3103, 3105, 3120, 3130, 3139, 3144, 3172, 3183, 3193, 3207, 3250, 3443, 3483, 3565, 3606, 3747
Zero-point energy: 1072.4 kJ/mol
Entropy at 298.15 K (vibrations below 60 cm^-1 counted as 60): 627.9 J/(mol K)
Rotational constants (GHz): 0.399, 0.212, 0.164